## Electron affinities of radicals, computed (gas phase, 298.15 K, machine-learned potential, ±2 kJ/mol)

radical	anion	electron affinity (kJ/mol)
CC[N]C(=O)OCCO	CC[N-]C(=O)OCCO	292.6
CCNC(=O)OCC[O]	CCNC(=O)OCC[O-]	211.1